Acidities (computed, gas phase, 298.15 K, ±1.9 kJ/mol)

CC(=O)CC=CCCO:

| ion formed | atom | deprotonation enthalpy (kJ/mol) |
| --- | --- | --- |
| CC(=O)[CH-]C=CCCO | C | 1462.0 |
| [CH2-]C(=O)CC=CCCO | C | 1482.0 |
| CC(=O)CC=CCC[O-] | O | 1536.4 |

CC(=O)CC=CCO:

| ion formed | atom | deprotonation enthalpy (kJ/mol) |
| --- | --- | --- |
| CC(=O)[CH-]C=CCO | C | 1450.2 |
| [CH2-]C(=O)CC=CCO | C | 1476.4 |
| CC(=O)CC=CC[O-] | O | 1542.3 |

CC(=O)CC=CF:

| ion formed | atom | deprotonation enthalpy (kJ/mol) |
| --- | --- | --- |
| CC(=O)[CH-]C=CF | C | 1467.8 |
| [CH2-]C(=O)CC=CF | C | 1519.1 |